Conformers of CP(C)/C=C/[C@@H]1CCC[C@@]2(CO)[C@@H]1CCC[C@@H](N)[C@@H]2S(N)(=O)=O (calculated, gas phase, atoms numbered as in the SMILES, hydrogens last, ±0.1 kcal/mol)

{"conformer": "1", "shape": "C1-P2-C4-C5 -20°; C4-C5-C6-C7 -144°; C9-C10-C11-O12 -176°; C10-C11-O12-H41 90°; C16-C17-N18-H50 -162°; C5 on C6 equatorial; C11 on C10 axial; C19 on C10 equatorial; C14 on C13 axial; hydrogen bond O12-H···O23 2.01 Å; hydrogen bond N18-H···O23 2.21 Å; hydrogen bond N21-H···N18 2.08 Å", "relative_energy_kcal_per_mol": 0.00}
{"conformer": "2", "shape": "C1-P2-C4-C5 -134°; C4-C5-C6-C7 -137°; C9-C10-C11-O12 -36°; C10-C11-O12-H41 78°; C16-C17-N18-H50 65°; C5 on C6 equatorial; C11 on C10 axial; C19 on C10 equatorial; C14 on C13 axial; hydrogen bond N18-H···O22 2.20 Å; hydrogen bond N21-H···O12 2.15 Å", "relative_energy_kcal_per_mol": 8.34}
{"conformer": "3", "shape": "C1-P2-C4-C5 -122°; C4-C5-C6-C7 -1°; C9-C10-C11-O12 -58°; C10-C11-O12-H41 -91°; C16-C17-N18-H50 63°; C5 on C6 equatorial; C11 on C10 axial; C19 on C10 equatorial; C14 on C13 axial; hydrogen bond O12-H···O23 1.93 Å; hydrogen bond N21-H···N18 2.18 Å", "relative_energy_kcal_per_mol": 9.18}
{"conformer": "4", "shape": "C1-P2-C4-C5 128°; C4-C5-C6-C7 -135°; C9-C10-C11-O12 164°; C10-C11-O12-H41 0°; C16-C17-N18-H50 -42°; C5 on C6 equatorial; C11 on C10 axial; C19 on C10 equatorial; C14 on C13 axial; hydrogen bond O12-H···O22 2.09 Å; hydrogen bond N21-H···O12 1.96 Å", "relative_energy_kcal_per_mol": 10.21}
{"conformer": "5", "shape": "C1-P2-C4-C5 130°; C4-C5-C6-C7 1°; C9-C10-C11-O12 -55°; C10-C11-O12-H41 -85°; C16-C17-N18-H50 -46°; C5 on C6 equatorial; C11 on C10 axial; C19 on C10 equatorial; C14 on C13 axial; hydrogen bond N18-H···O22 2.18 Å", "relative_energy_kcal_per_mol": 10.38}